**Proton affinities (computed, isolated molecules, 298.15 K, ±0.5 kcal/mol)**

**CS(=O)(=O)C1CCN(F)C1**

ion formed: atom, proton affinity (kcal/mol)
CS(=O)(=O)C1CC[NH+](F)C1: N, 207.9
CS(=O)(=[OH+])C1CCN(F)C1: O, 196.1

**CS(=O)(=O)N1CCC(C#N)C1**

CS(=O)(=[OH+])N1CCC(C#N)C1: O, 198.3
CS(=O)(=O)N1CCC(C#[NH+])C1: N, 195.0

**CS(=O)(=O)N1CCC(C(=O)O)C1**

CS(=O)(=[OH+])N1CCC(C(=O)O)C1: O, 208.4
CS(=O)(=O)N1CCC(C(O)=[OH+])C1: O, 208.0

**CS(=O)(=O)N1CCC(C(N)=O)C1**

CS(=O)(=O)N1CCC(C(N)=[OH+])C1: O, 221.0

**CS(=O)(=O)N1CCC(C2CC2)C1**

CS(=O)(=[OH+])N1CCC(C2CC2)C1: O, 200.5

**CS(=O)(=O)N1CCC(CO)C1**

CS(=O)(=[OH+])N1CCC(CO)C1: O, 212.4

**CS(=O)(=O)N1CCC(F)C1**

CS(=O)(=[OH+])N1CCC(F)C1: O, 199.2

**CS(=O)(=O)N1CCC(S)C1**

CS(=O)(=[OH+])N1CCC(S)C1: O, 199.0
CS(=O)(=O)N1CCC([SH2+])C1: S, 193.2

**CS(=O)(=O)N1CCC([N+](=O)[O-])C1**

CS(=O)(=[OH+])N1CCC([N+](=O)[O-])C1: O, 200.5

**CS(=O)(=O)N1CCC(c2ccccc2)C1**

CS(=O)(=[OH+])N1CCC(c2ccccc2)C1: O, 201.1

**CS(=O)(=O)N1CCCC1**

CS(=O)(=[OH+])N1CCCC1: O, 198.2

**CSC1CCN(Br)C1**

CSC1CC[NH+](Br)C1: N, 218.5
C[SH+]C1CCN(Br)C1: S, 203.0